## Computed bond lengths and angles (gas phase, atoms numbered as in the SMILES, hydrogens last)

### CC[C@H]1CO[C@@H](OS(=O)(=O)O)C1

| bond | length (Å) |
| --- | --- |
| C1-C2 | 1.522 |
| C2-C3 | 1.520 |
| C3-C4 | 1.520 |
| C4-O5 | 1.439 |
| O5-C6 | 1.403 |
| C6-O7 | 1.448 |
| O7-S8 | 1.586 |
| S8=O9 | 1.406 |
| S8=O10 | 1.419 |
| S8-O11 | 1.566 |
| C6-C12 | 1.525 |
| C12-C3 | 1.539 |

| angle | value (degrees) |
| --- | --- |
| C1-C2-C3 | 112.5 |
| C2-C3-C4 | 113.8 |
| C2-C3-C12 | 114.3 |
| C4-C3-C12 | 101.9 |
| C3-C4-O5 | 104.2 |
| C4-O5-C6 | 106.8 |
| O5-C6-O7 | 109.9 |
| O5-C6-C12 | 107.4 |
| O7-C6-C12 | 106.7 |
| C6-O7-S8 | 115.8 |
| O7-S8-O9 | 106.6 |
| O7-S8-O10 | 108.1 |
| O7-S8-O11 | 101.5 |
| O9-S8-O10 | 122.3 |

### CC[C@H]1CO[C@@H](S(C)(=O)=O)C1

| bond | length (Å) |
| --- | --- |
| C1-C2 | 1.522 |
| C2-C3 | 1.520 |
| C3-C4 | 1.520 |
| C4-O5 | 1.434 |
| O5-C6 | 1.406 |
| C6-S7 | 1.804 |
| S7-C8 | 1.764 |
| S7=O9 | 1.436 |
| S7=O10 | 1.437 |
| C6-C11 | 1.535 |
| C11-C3 | 1.537 |

| angle | value (degrees) |
| --- | --- |
| C1-C2-C3 | 112.7 |
| C2-C3-C4 | 113.7 |
| C2-C3-C11 | 114.0 |
| C4-C3-C11 | 101.9 |
| C3-C4-O5 | 104.8 |
| C4-O5-C6 | 107.5 |
| O5-C6-S7 | 109.5 |
| O5-C6-C11 | 108.4 |
| S7-C6-C11 | 109.1 |
| C6-S7-C8 | 103.1 |
| C6-S7-O9 | 107.5 |
| C6-S7-O10 | 108.0 |
| C8-S7-O9 | 109.0 |
| C8-S7-O10 | 108.1 |

### CC[C@H]1CO[C@@H](c2ccccc2)C1

| bond | length (Å) |
| --- | --- |
| C1-C2 | 1.522 |
| C2-C3 | 1.519 |
| C3-C4 | 1.524 |
| C4-O5 | 1.427 |
| O5-C6 | 1.427 |
| C6-C7 | 1.503 |
| C7:C8 | 1.393 |
| C8:C9 | 1.390 |
| C9:C10 | 1.391 |
| C10:C11 | 1.390 |
| C11:C12 | 1.390 |
| C6-C13 | 1.527 |
| C13-C3 | 1.525 |
| C12:C7 | 1.393 |

| angle | value (degrees) |
| --- | --- |
| C1-C2-C3 | 112.9 |
| C2-C3-C4 | 113.6 |
| C2-C3-C13 | 115.3 |
| C4-C3-C13 | 100.6 |
| C3-C4-O5 | 106.9 |
| C4-O5-C6 | 109.9 |
| O5-C6-C7 | 110.9 |
| O5-C6-C13 | 105.3 |
| C7-C6-C13 | 113.8 |
| C6-C7-C8 | 121.1 |
| C6-C7-C12 | 119.6 |
| C8-C7-C12 | 119.2 |
| C7-C8-C9 | 120.2 |
| C8-C9-C10 | 120.3 |

### CN(C)[C@H]1C[C@@H](Br)CO1

| bond | length (Å) |
| --- | --- |
| C1-N2 | 1.457 |
| N2-C3 | 1.455 |
| N2-C4 | 1.433 |
| C4-C5 | 1.535 |
| C5-C6 | 1.518 |
| C6-Br7 | 1.938 |
| C6-C8 | 1.517 |
| C8-O9 | 1.417 |
| O9-C4 | 1.452 |

| angle | value (degrees) |
| --- | --- |
| C1-N2-C3 | 109.7 |
| C1-N2-C4 | 111.4 |
| C3-N2-C4 | 114.2 |
| N2-C4-C5 | 114.0 |
| N2-C4-O9 | 113.6 |
| C5-C4-O9 | 105.8 |
| C4-C5-C6 | 103.1 |
| C5-C6-Br7 | 113.8 |
| C5-C6-C8 | 102.0 |
| Br7-C6-C8 | 112.3 |
| C6-C8-O9 | 103.2 |
| C8-O9-C4 | 109.0 |

### CN(C)[C@H]1C[C@H](C(C)(C)C)CO1

| bond | length (Å) |
| --- | --- |
| C1-N2 | 1.456 |
| N2-C3 | 1.454 |
| N2-C4 | 1.435 |
| C4-C5 | 1.534 |
| C5-C6 | 1.530 |
| C6-C7 | 1.538 |
| C7-C8 | 1.529 |
| C7-C9 | 1.528 |
| C7-C10 | 1.529 |
| C6-C11 | 1.525 |
| C11-O12 | 1.419 |
| O12-C4 | 1.442 |

| angle | value (degrees) |
| --- | --- |
| C1-N2-C3 | 110.3 |
| C1-N2-C4 | 111.3 |
| C3-N2-C4 | 114.0 |
| N2-C4-C5 | 114.4 |
| N2-C4-O12 | 111.6 |
| C5-C4-O12 | 105.8 |
| C4-C5-C6 | 104.8 |
| C5-C6-C7 | 116.8 |
| C5-C6-C11 | 100.9 |
| C7-C6-C11 | 116.7 |
| C6-C7-C8 | 108.6 |
| C6-C7-C9 | 108.6 |
| C6-C7-C10 | 113.2 |
| C8-C7-C9 | 108.8 |

### CN(C)[C@H]1C[C@@H](C(C)(C)C)CO1

| bond | length (Å) |
| --- | --- |
| C1-N2 | 1.455 |
| N2-C3 | 1.456 |
| N2-C4 | 1.439 |
| C4-C5 | 1.532 |
| C5-C6 | 1.530 |
| C6-C7 | 1.537 |
| C7-C8 | 1.529 |
| C7-C9 | 1.529 |
| C7-C10 | 1.528 |
| C6-C11 | 1.525 |
| C11-O12 | 1.420 |
| O12-C4 | 1.442 |

| angle | value (degrees) |
| --- | --- |
| C1-N2-C3 | 109.5 |
| C1-N2-C4 | 113.8 |
| C3-N2-C4 | 111.3 |
| N2-C4-C5 | 113.8 |
| N2-C4-O12 | 113.3 |
| C5-C4-O12 | 106.2 |
| C4-C5-C6 | 104.6 |
| C5-C6-C7 | 116.9 |
| C5-C6-C11 | 101.1 |
| C7-C6-C11 | 116.6 |
| C6-C7-C8 | 113.0 |
| C6-C7-C9 | 108.6 |
| C6-C7-C10 | 108.7 |
| C8-C7-C9 | 108.8 |